Computed bond lengths and angles of O/N=C\C(=C/C(F)F)c1nnon1 (isolated molecules, atoms numbered as in the SMILES, hydrogens last):

bond,length (Å)
O1-N2,1.392
N2=C3,1.278
C3-C4,1.481
C4=C5,1.338
C5-C6,1.490
C6-F7,1.355
C6-F8,1.362
C4-C9,1.460
C9:N10,1.386
N10:N11,1.251
N11:O12,1.396
O12:N13,1.353
N13:C9,1.301

angle,value (degrees)
O1-N2-C3,112.4
N2-C3-C4,127.5
C3-C4-C5,125.7
C3-C4-C9,115.0
C5-C4-C9,119.2
C4-C5-C6,124.5
C5-C6-F7,109.5
C5-C6-F8,108.3
F7-C6-F8,106.8
C4-C9-N10,124.2
C4-C9-N13,124.6
N10-C9-N13,111.2
C9-N10-N11,107.5
N10-N11-O12,108.1